**Reaction enthalpies from bond strengths, computed (gas phase, 298.15 K, bond dissociation enthalpies in kJ/mol, ±3 kJ/mol)**

CSC1CC(N(C)c2ccno2)CCC1C(N)=O + hydrogen chloride, Cl -> CSC1C(C(N)=O)CCC(N(C)c2ccno2)C1Cl + hydrogen, [H][H]: ΔH 66 kJ/mol
  broken: C-H in CSC1CC(N(C)c2ccno2)CCC1C(N)=O 419, Cl-H in hydrogen chloride, Cl 431
  formed: C-Cl in CSC1C(C(N)=O)CCC(N(C)c2ccno2)C1Cl 349, H-H in hydrogen, [H][H] 435